Isomers (computed, gas phase, 298.15 K, machine-learned potential, ±0.014 eV)

C13H14FNO2

| isomer | relative enthalpy (eV) |
| --- | --- |
| C=C[C@H](N/C=C\c1ccc(F)cc1)C(=O)OC | 0.015 |
| C=C[C@H](N/C=C/c1ccc(F)cc1)C(=O)OC | 0.000 |

C17H27NOSSi

| isomer | relative enthalpy (eV) |
| --- | --- |
| C[Si](C)(C)[C@]1(C(=O)[C@@H]2CCCc3sccc32)CCCNC1 | 0.025 |
| C[Si](C)(C)[C@]1(C(=O)[C@H]2CCCc3sccc32)CCCNC1 | 0.000 |

C3H4O4

| isomer | relative enthalpy (eV) |
| --- | --- |
| COC(=O)/C=[O+]/[O-] | 5.628 |
| CC(=O)O/C=[O+]\[O-] | 5.250 |
| O=C(O)C/C=[O+]\[O-] | 4.702 |
| O=CCC(=O)OO | 3.631 |
| O=C(O)C(=O)CO | 1.069 |
| O=CCOC(=O)O | 0.957 |
| O=COCC(=O)O | 0.648 |
| malonic acid, O=C(O)CC(=O)O | 0.000 |

C4H8N2O3

| isomer | relative enthalpy (eV) |
| --- | --- |
| NCC[C@H](C=O)[N+](=O)[O-] | 1.142 |
| NC[C@H](C=O)C[N+](=O)[O-] | 1.093 |
| NC[C@H](CC=O)[N+](=O)[O-] | 0.981 |
| CC(=O)NCCON=O | 0.233 |
| CC(=O)NCC[N+](=O)[O-] | 0.147 |
| NCC[C@H](N=O)C(=O)O | 0.000 |